## Isomers of C2H7O2PS (computed, gas phase, 298.15 K, from a machine-learned potential, ±0.7 kJ/mol)

isomer	enthalpy above the lowest of these (kJ/mol)
C[S@](=O)C[P@H]O	2
C[S@](=O)C[P@@H]O	0